Bonds broken and formed (computed, gas phase, 298.15 K, bond dissociation enthalpies in kJ/mol, from a machine-learned potential, ±2 kJ/mol)

CS(=O)(=O)COC(=O)OCCN + Br (hydrogen bromide) -> NCBr + COC(=O)OCS(C)(=O)=O
Broken: C-C in CS(=O)(=O)COC(=O)OCCN 356, Br-H in Br (hydrogen bromide) 365
Formed: C-Br in NCBr 285, C-H in COC(=O)OCS(C)(=O)=O 421
ΔH = 721 - 706 = 15 kJ/mol